Bond dissociation enthalpies of CC(=O)CC(C)(C)Br, computed (isolated molecules, 298.15 K, machine-learned potential, ±0.5 kcal/mol)

bond: radicals formed | bond dissociation enthalpy (kcal/mol)
C-H: [CH2]C(C)(Br)CC(C)=O + [H] | 99.9
C-H: [CH2]C(=O)CC(C)(C)Br + [H] | 96.1
C-H: CC(=O)[CH]C(C)(C)Br + [H] | 93.5
C-C: C[C](Br)CC(C)=O + [CH3] | 87.7
C-C: [CH3] + CC(C)(Br)C[C]=O | 84.3
C-C: [CH2]C(C)=O + C[C](C)Br | 81.5
C-C: C[C]=O + [CH2]C(C)(C)Br | 80.5
C-Br: C[C](C)CC(C)=O + [Br] | 69.5